Bond strengths of CP(C)C=NN (calculated, isolated molecules, 298.15 K, from a machine-learned potential, ±0.018 eV)

{"bond": "C-P", "radicals_formed": "methyl radical ([CH3]) + C[P]C=NN", "bond_dissociation_enthalpy_ev": 2.990}
{"bond": "C-P", "radicals_formed": "C[P]C + [CH]=NN", "bond_dissociation_enthalpy_ev": 3.272}
{"bond": "N-N", "radicals_formed": "CP(C)C=[N] + amino radical ([NH2])", "bond_dissociation_enthalpy_ev": 2.554}
{"bond": "C-H", "radicals_formed": "[CH2]P(C)C=NN + hydrogen atom ([H])", "bond_dissociation_enthalpy_ev": 4.232}
{"bond": "C-H", "radicals_formed": "CP(C)[C]=NN + hydrogen atom ([H])", "bond_dissociation_enthalpy_ev": 4.142}
{"bond": "N-H", "radicals_formed": "CP(C)C=N[NH] + hydrogen atom ([H])", "bond_dissociation_enthalpy_ev": 3.860}